# Isomers (calculated, isolated molecules, 298.15 K)

## C7H9BrF2 (±0.5 kcal/mol)

| isomer | enthalpy above the lowest of these (kcal/mol) |
| --- | --- |
| CC#C[C@@H](Br)CCC(F)F | 30.6 |
| FC(F)[C@@H]1CCC=C[C@@H]1Br | 0.0 |

## C5H10N2O2 (±0.19 kcal/mol)

| isomer | enthalpy above the lowest of these (kcal/mol) |
| --- | --- |
| CN(C)/C=C\C[N+](=O)[O-] | 4.0 |
| CN(C)/C=C/C[N+](=O)[O-] | 0.0 |

## C7H9BrO2 (±0.2 kcal/mol)

| isomer | enthalpy above the lowest of these (kcal/mol) |
| --- | --- |
| O=C(O)C/C=C(/Br)C1CC1 | 2.5 |
| O=C(O)C/C=C(\Br)C1CC1 | 0.0 |

## C12H15ClN2O3 (±0.8 kcal/mol)

| isomer | enthalpy above the lowest of these (kcal/mol) |
| --- | --- |
| CN(C)c1cc(O[C@@H]2COCC[C@]2(Cl)C#N)co1 | 28.4 |
| O=C(N[C@@H]1C[C@@H](CCO)[C@H]2C[C@H]21)c1ocnc1Cl | 0.0 |

## C7H10N2 (±0.4 kcal/mol)

| isomer | enthalpy above the lowest of these (kcal/mol) |
| --- | --- |
| C=C[C@@H]1CCN(C#N)C1 | 15.8 |
| N#CCC1=CCC[C@@H]1N | 0.0 |

## C11H17N5O2S (±0.3 kcal/mol)

| isomer | enthalpy above the lowest of these (kcal/mol) |
| --- | --- |
| O/N=C/[C@@H]1CN[C@]2(OCn3nccn3)CCS[C@H]2C1 | 3.3 |
| O/N=C/[C@@H]1CN[C@@]2(OCn3nccn3)CCS[C@@H]2C1 | 2.5 |
| O/N=C/[C@@H]1CN[C@]2(OCn3nccn3)CCS[C@@H]2C1 | 0.8 |
| O/N=C/[C@@H]1CN[C@@]2(OCn3nccn3)CCS[C@H]2C1 | 0.0 |

## C9H18OSSi (±0.2 kcal/mol)

| isomer | enthalpy above the lowest of these (kcal/mol) |
| --- | --- |
| C=C[C@@H](OC/C=C/S)[Si](C)(C)C | 0.3 |
| C=C[C@@H](OC/C=C\S)[Si](C)(C)C | 0.0 |

## C6H16O2Si2 (±0.5 kcal/mol)

| isomer | enthalpy above the lowest of these (kcal/mol) |
| --- | --- |
| C[Si](C)(C)[SiH2]CCC(=O)O | 38.7 |
| CC(=O)CO[SiH2][Si](C)(C)C | 38.0 |
| CC(=O)O[SiH2]C[Si](C)(C)C | 0.0 |